Computed effects of one substituent (gas phase, 298.15 K, from a machine-learned potential, ±0.02 eV)

**Bond dissociation enthalpy**

| substituent | molecule | product | bond dissociation enthalpy (eV) |
| --- | --- | --- | --- |
| methylthio | COC(CS(C)(=O)=O)(OC)SC | COC([CH]S(C)(=O)=O)(OC)SC + [H] | 4.336 |
| allyl | C=CCC(CS(C)(=O)=O)(OC)OC | C=CCC([CH]S(C)(=O)=O)(OC)OC + [H] | 4.400 |
| hydroxy | COC(O)(CS(C)(=O)=O)OC | COC(O)([CH]S(C)(=O)=O)OC + [H] | 4.498 |
| H | COC(CS(C)(=O)=O)OC | COC([CH]S(C)(=O)=O)OC + [H] | 4.483 |
| methoxymethyl | COCC(CS(C)(=O)=O)(OC)OC | COCC([CH]S(C)(=O)=O)(OC)OC + [H] | 4.411 |
| 2-furyl | COC(CS(C)(=O)=O)(OC)c1ccco1 | COC([CH]S(C)(=O)=O)(OC)c1ccco1 + [H] | 4.363 |
| fluoromethyl | COC(CF)(CS(C)(=O)=O)OC | COC([CH]S(C)(=O)=O)(CF)OC + [H] | 4.400 |

| substituent | molecule | product | bond dissociation enthalpy (eV) |
| --- | --- | --- | --- |
| vinyl | C=Cc1cccc(C(=O)CC(=O)O)c1 | C=Cc1cccc(C(=O)[CH]C(=O)O)c1 + [H] | 3.959 |
| amino | Nc1cccc(C(=O)CC(=O)O)c1 | Nc1cccc(C(=O)[CH]C(=O)O)c1 + [H] | 3.955 |
| H | O=C(O)CC(=O)c1ccccc1 | O=C(O)[CH]C(=O)c1ccccc1 + [H] | 3.963 |
| bromo | O=C(O)CC(=O)c1cccc(Br)c1 | O=C(O)[CH]C(=O)c1cccc(Br)c1 + [H] | 3.961 |
| aminomethyl | NCc1cccc(C(=O)CC(=O)O)c1 | NCc1cccc(C(=O)[CH]C(=O)O)c1 + [H] | 3.960 |
| acetoxy | CC(=O)Oc1cccc(C(=O)CC(=O)O)c1 | CC(=O)Oc1cccc(C(=O)[CH]C(=O)O)c1 + [H] | 3.962 |
| chloro | O=C(O)CC(=O)c1cccc(Cl)c1 | O=C(O)[CH]C(=O)c1cccc(Cl)c1 + [H] | 3.960 |
| acetamido | CC(=O)Nc1cccc(C(=O)CC(=O)O)c1 | CC(=O)Nc1cccc(C(=O)[CH]C(=O)O)c1 + [H] | 3.957 |

**Deprotonation enthalpy**

| substituent | molecule | product | deprotonation enthalpy (eV) |
| --- | --- | --- | --- |
| ethyl | CCC(N)C(=O)NCC(C)=O | CCC(N)C(=O)[N-]CC(C)=O | 15.100 |
| methylthio | CSC(N)C(=O)NCC(C)=O | CSC(N)C(=O)[N-]CC(C)=O | 15.002 |
| bromo | CC(=O)CNC(=O)C(N)Br | CC(=O)C[N-]C(=O)C(N)Br | 14.742 |
| chloro | CC(=O)CNC(=O)C(N)Cl | CC(=O)C[N-]C(=O)C(N)Cl | 14.788 |
| cyclobutyl | CC(=O)CNC(=O)C(N)C1CCC1 | CC(=O)C[N-]C(=O)C(N)C1CCC1 | 15.122 |
| carboxy | CC(=O)CNC(=O)C(N)C(=O)O | CC(=O)C[N-]C(=O)C(N)C(=O)O | 14.432 |
| nitro | CC(=O)CNC(=O)C(N)[N+](=O)[O-] | CC(=O)C[N-]C(=O)C(N)[N+](=O)[O-] | 14.656 |
| carbamoyl | CC(=O)CNC(=O)C(N)C(N)=O | CC(=O)C[N-]C(=O)C(N)C(N)=O | 14.774 |